**Calculated proton affinities (gas phase, 298.15 K, ±2 kJ/mol)**

CC(C)C1CNC(=O)C1:

| ion formed | atom | proton affinity (kJ/mol) |
| --- | --- | --- |
| CC(C)C1CNC(=[OH+])C1 | O | 902 |

CC(C)N1CC(Br)CC1=O:

| ion formed | atom | proton affinity (kJ/mol) |
| --- | --- | --- |
| CC(C)N1CC(Br)CC1=[OH+] | O | 906 |

CC(C)N1CC(C#N)CC1=O:

| ion formed | atom | proton affinity (kJ/mol) |
| --- | --- | --- |
| CC(C)N1CC(C#N)CC1=[OH+] | O | 884 |
| CC(C)N1CC(C#[NH+])CC1=O | N | 787 |